Computed positions (Å), relaxed molecules. Atoms in the order of the SMILES, hydrogens last

31
C11H17NSSi
C 3.887 0.706 0.146
Si 2.027 0.644 0.166
C 1.346 2.353 0.502
C 1.420 -0.566 1.450
C 1.411 0.059 -1.538
S 2.330 -0.975 -2.400
C 0.050 0.485 -2.033
C -1.024 -0.098 -1.142
C -1.160 -1.481 -1.020
C -2.117 -2.038 -0.185
C -2.970 -1.221 0.562
N -3.886 -1.779 1.455
C -2.840 0.163 0.443
C -1.880 0.710 -0.398
H 4.310 -0.274 -0.069
H 4.249 1.400 -0.613
H 4.259 1.040 1.116
H 1.604 3.050 -0.297
H 0.262 2.342 0.612
H 1.768 2.744 1.429
H 0.331 -0.600 1.484
H 1.788 -0.283 2.438
H 1.785 -1.570 1.229
H -0.020 1.575 -2.004
H -0.078 0.158 -3.066
H -0.503 -2.131 -1.583
H -2.201 -3.114 -0.103
H -4.176 -2.714 1.220
H -4.675 -1.191 1.662
H -3.492 0.811 1.014
H -1.803 1.787 -0.481

Bonds of each atom but hydrogen, with their lengths:
C1: Si2 1.861, H15 1.089, H16 1.090, H17 1.091
Si2: C1 1.861, C3 1.870, C4 1.866, C5 1.904
C3: Si2 1.870, H18 1.091, H19 1.090, H20 1.091
C4: Si2 1.866, H21 1.090, H22 1.092, H23 1.091
C5: Si2 1.904, S6 1.630, C7 1.510
S6: C5 1.630
C7: C5 1.510, C8 1.512, H24 1.093, H25 1.091
C8: C7 1.512, C9 1.395, C14 1.393
C9: C8 1.395, C10 1.387, H26 1.082
C10: C9 1.387, C11 1.398, H27 1.082
C11: C10 1.398, N12 1.396, C13 1.395
N12: C11 1.396, H28 1.007, H29 1.006
C13: C11 1.395, C14 1.389, H30 1.082
C14: C8 1.393, C13 1.389, H31 1.083

Double bond: C5=S6
Aromatic bonds: C8:C9, C8:C14, C9:C10, C10:C11, C11:C13, C13:C14

SMILES: C[Si](C)(C)C(=S)Cc1ccc(N)cc1


25
C9H13NO2
C -1.576 -3.402 -0.762
N -2.252 -2.450 0.086
C -3.699 -2.488 0.037
C -1.659 -1.235 0.290
C -0.415 -0.859 -0.094
C 0.114 0.425 0.264
C 1.342 0.884 -0.072
C 1.803 2.187 0.313
C 3.013 2.696 0.014
C 3.377 4.042 0.462
O 2.683 4.800 1.097
O 4.632 4.375 0.077
H -2.112 -4.347 -0.730
H -1.520 -3.061 -1.803
H -0.564 -3.567 -0.398
H -4.106 -1.800 0.775
H -4.044 -3.492 0.274
H -4.087 -2.210 -0.950
H -2.270 -0.535 0.851
H 0.211 -1.520 -0.678
H -0.532 1.076 0.848
H 2.011 0.257 -0.653
H 1.125 2.811 0.889
H 3.747 2.141 -0.553
H 4.779 5.268 0.412

Bonds of each atom but hydrogen, with their lengths:
C1: N2 1.443, H13 1.087, H14 1.097, H15 1.088
N2: C1 1.443, C3 1.448, C4 1.367
C3: N2 1.448, H16 1.088, H17 1.088, H18 1.096
C4: N2 1.367, C5 1.355, H19 1.085
C5: C4 1.355, C6 1.434, H20 1.082
C6: C5 1.434, C7 1.353, H21 1.087
C7: C6 1.353, C8 1.435, H22 1.085
C8: C7 1.435, C9 1.346, H23 1.087
C9: C8 1.346, C10 1.465, H24 1.081
C10: C9 1.465, O11 1.208, O12 1.354
O11: C10 1.208
O12: C10 1.354, H25 0.965

Double bonds: C4=C5, C6=C7, C8=C9, C10=O11

SMILES: CN(C)/C=C/C=C/C=C/C(=O)O